Calculated bond dissociation enthalpies (isolated molecules, 298.15 K, machine-learned potential, ±2 kJ/mol)

CCC(C)(C)C(F)(F)F:

{"bond": "C-C", "radicals_formed": "methyl radical, [CH3] + [CH2]C(C)(C)C(F)(F)F", "bond_dissociation_enthalpy_kj_per_mol": 375}
{"bond": "C-C", "radicals_formed": "ethyl radical, [CH2]C + C[C](C)C(F)(F)F", "bond_dissociation_enthalpy_kj_per_mol": 364}
{"bond": "C-C", "radicals_formed": "CC[C](C)C(F)(F)F + methyl radical, [CH3]", "bond_dissociation_enthalpy_kj_per_mol": 370}
{"bond": "C-C", "radicals_formed": "CC[C](C)C + F[C](F)F", "bond_dissociation_enthalpy_kj_per_mol": 412}
{"bond": "C-F", "radicals_formed": "CCC(C)(C)[C](F)F + fluorine atom, [F]", "bond_dissociation_enthalpy_kj_per_mol": 532}
{"bond": "C-H", "radicals_formed": "[CH2]CC(C)(C)C(F)(F)F + hydrogen atom, [H]", "bond_dissociation_enthalpy_kj_per_mol": 423}
{"bond": "C-H", "radicals_formed": "C[CH]C(C)(C)C(F)(F)F + hydrogen atom, [H]", "bond_dissociation_enthalpy_kj_per_mol": 414}
{"bond": "C-H", "radicals_formed": "[CH2]C(C)(CC)C(F)(F)F + hydrogen atom, [H]", "bond_dissociation_enthalpy_kj_per_mol": 429}

CCC(C)(C)C(F)F:

{"bond": "C-C", "radicals_formed": "methyl radical, [CH3] + [CH2]C(C)(C)C(F)F", "bond_dissociation_enthalpy_kj_per_mol": 374}
{"bond": "C-C", "radicals_formed": "ethyl radical, [CH2]C + C[C](C)C(F)F", "bond_dissociation_enthalpy_kj_per_mol": 361}
{"bond": "C-C", "radicals_formed": "CC[C](C)C(F)F + methyl radical, [CH3]", "bond_dissociation_enthalpy_kj_per_mol": 367}
{"bond": "C-C", "radicals_formed": "CC[C](C)C + F[CH]F", "bond_dissociation_enthalpy_kj_per_mol": 389}
{"bond": "C-F", "radicals_formed": "CCC(C)(C)[CH]F + fluorine atom, [F]", "bond_dissociation_enthalpy_kj_per_mol": 508}
{"bond": "C-H", "radicals_formed": "[CH2]CC(C)(C)C(F)F + hydrogen atom, [H]", "bond_dissociation_enthalpy_kj_per_mol": 421}
{"bond": "C-H", "radicals_formed": "C[CH]C(C)(C)C(F)F + hydrogen atom, [H]", "bond_dissociation_enthalpy_kj_per_mol": 413}
{"bond": "C-H", "radicals_formed": "[CH2]C(C)(CC)C(F)F + hydrogen atom, [H]", "bond_dissociation_enthalpy_kj_per_mol": 428}
{"bond": "C-H", "radicals_formed": "CCC(C)(C)[C](F)F + hydrogen atom, [H]", "bond_dissociation_enthalpy_kj_per_mol": 422}

CCC(C)(C)C1CC1:

{"bond": "C-C", "radicals_formed": "methyl radical, [CH3] + [CH2]C(C)(C)C1CC1", "bond_dissociation_enthalpy_kj_per_mol": 374}
{"bond": "C-C", "radicals_formed": "ethyl radical, [CH2]C + C[C](C)C1CC1", "bond_dissociation_enthalpy_kj_per_mol": 348}
{"bond": "C-C", "radicals_formed": "CC[C](C)C1CC1 + methyl radical, [CH3]", "bond_dissociation_enthalpy_kj_per_mol": 354}
{"bond": "C-C", "radicals_formed": "CC[C](C)C + [CH]1CC1", "bond_dissociation_enthalpy_kj_per_mol": 396}
{"bond": "C-H", "radicals_formed": "[CH2]CC(C)(C)C1CC1 + hydrogen atom, [H]", "bond_dissociation_enthalpy_kj_per_mol": 422}
{"bond": "C-H", "radicals_formed": "C[CH]C(C)(C)C1CC1 + hydrogen atom, [H]", "bond_dissociation_enthalpy_kj_per_mol": 415}
{"bond": "C-H", "radicals_formed": "[CH2]C(C)(CC)C1CC1 + hydrogen atom, [H]", "bond_dissociation_enthalpy_kj_per_mol": 425}
{"bond": "C-H", "radicals_formed": "CCC(C)(C)[C]1CC1 + hydrogen atom, [H]", "bond_dissociation_enthalpy_kj_per_mol": 439}
{"bond": "C-H", "radicals_formed": "CCC(C)(C)C1[CH]C1 + hydrogen atom, [H]", "bond_dissociation_enthalpy_kj_per_mol": 452}

CCC(C)(C)C1CCC1:

{"bond": "C-C", "radicals_formed": "methyl radical, [CH3] + [CH2]C(C)(C)C1CCC1", "bond_dissociation_enthalpy_kj_per_mol": 370}
{"bond": "C-C", "radicals_formed": "ethyl radical, [CH2]C + C[C](C)C1CCC1", "bond_dissociation_enthalpy_kj_per_mol": 353}
{"bond": "C-C", "radicals_formed": "CC[C](C)C1CCC1 + methyl radical, [CH3]", "bond_dissociation_enthalpy_kj_per_mol": 359}
{"bond": "C-C", "radicals_formed": "CC[C](C)C + [CH]1CCC1", "bond_dissociation_enthalpy_kj_per_mol": 362}
{"bond": "C-H", "radicals_formed": "[CH2]CC(C)(C)C1CCC1 + hydrogen atom, [H]", "bond_dissociation_enthalpy_kj_per_mol": 421}
{"bond": "C-H", "radicals_formed": "C[CH]C(C)(C)C1CCC1 + hydrogen atom, [H]", "bond_dissociation_enthalpy_kj_per_mol": 414}
{"bond": "C-H", "radicals_formed": "[CH2]C(C)(CC)C1CCC1 + hydrogen atom, [H]", "bond_dissociation_enthalpy_kj_per_mol": 426}
{"bond": "C-H", "radicals_formed": "CCC(C)(C)[C]1CCC1 + hydrogen atom, [H]", "bond_dissociation_enthalpy_kj_per_mol": 406}
{"bond": "C-H", "radicals_formed": "CCC(C)(C)C1[CH]CC1 + hydrogen atom, [H]", "bond_dissociation_enthalpy_kj_per_mol": 417}
{"bond": "C-H", "radicals_formed": "CCC(C)(C)C1C[CH]C1 + hydrogen atom, [H]", "bond_dissociation_enthalpy_kj_per_mol": 419}